A distorted molecule: computed positions (Å) and forces (eV/Å, ±0.009); atoms in the order of the SMILES, hydrogens last

NC/C=C/C=C/c1ccc(C(F)(F)F)cc1:

Energy above the relaxed shape: 0.611 eV

atom x y z Fx Fy Fz
N1 -3.104 1.304 4.884 -0.845 -1.523 0.391
C2 -3.040 0.023 4.114 1.693 0.913 -1.003
C3 -1.788 0.057 3.188 -2.526 0.244 2.921
C4 -1.894 -0.121 1.907 1.334 -0.082 -2.831
C5 -0.714 -0.061 1.026 1.057 0.373 2.311
C6 -0.736 -0.257 -0.270 -0.721 -0.562 -2.827
C7 0.415 -0.232 -1.229 -2.382 -0.362 0.938
C8 0.200 -0.619 -2.533 2.416 0.344 -1.622
C9 1.260 -0.598 -3.477 -0.664 0.057 1.629
C10 2.519 -0.181 -3.048 0.675 -0.587 -0.675
C11 3.656 -0.174 -4.044 -0.016 -0.659 0.230
F12 4.867 -0.146 -3.457 -0.353 -0.298 -0.072
F13 3.627 -1.253 -4.880 0.049 0.754 0.664
F14 3.591 0.907 -4.796 -0.026 0.579 -0.757
C15 2.757 0.202 -1.742 -2.777 -0.612 0.254
C16 1.648 0.153 -0.855 3.645 1.588 1.516
H17 -3.890 1.189 5.551 0.734 0.428 -0.561
H18 -3.351 2.046 4.252 -0.138 0.251 -0.152
H19 -2.888 -0.786 4.811 -0.198 -0.216 0.349
H20 -3.892 -0.192 3.462 -0.175 0.055 0.288
H21 -0.885 0.292 3.685 0.942 0.114 0.247
H22 -2.818 -0.301 1.391 -0.472 -0.110 0.128
H23 0.273 0.144 1.533 -1.169 -0.204 -0.503
H24 -1.714 -0.492 -0.771 0.917 0.253 0.585
H25 -0.735 -0.899 -2.878 -1.735 -0.577 -0.385
H26 1.112 -0.954 -4.474 -0.086 0.001 -0.376
H27 3.699 0.508 -1.412 1.227 0.397 0.406
H28 1.857 0.523 0.185 -0.406 -0.557 -1.093